# Bond strengths (calculated, isolated molecules, 298.15 K, machine-learned potential, ±2 kJ/mol)

## O=C1OCCC1C1CC1

bond: radicals formed; bond dissociation enthalpy (kJ/mol)
- C-H: O=C1OCC[C]1C1CC1 + [H] (hydrogen atom); 367.9
- C-C: O=C1[CH]CCO1 + [CH]1CC1; 391.0
- C-H: O=C1O[CH]CC1C1CC1 + [H] (hydrogen atom); 406.0
- C-H: O=C1OC[CH]C1C1CC1 + [H] (hydrogen atom); 415.1
- C-H: O=C1OCCC1[C]1CC1 + [H] (hydrogen atom); 441.4
- C-H: O=C1OCCC1C1[CH]C1 + [H] (hydrogen atom); 455.3

## Cc1cccc2ccc(-c3ccccc3)cc12

- C-H: [CH2]c1cccc2ccc(-c3ccccc3)cc12 + [H] (hydrogen atom); 371.0
- C-C: [CH3] (methyl radical) + [c]1cccc2ccc(-c3ccccc3)cc12; 434.0
- C-H: Cc1cccc2ccc(-c3ccccc3)[c]c12 + [H] (hydrogen atom); 468.9
- C-H: Cc1cccc2ccc(-c3[c]cccc3)cc12 + [H] (hydrogen atom); 470.1
- C-H: Cc1cccc2ccc(-c3c[c]ccc3)cc12 + [H] (hydrogen atom); 470.7
- C-H: Cc1cccc2c[c]c(-c3ccccc3)cc12 + [H] (hydrogen atom); 470.9
- C-H: Cc1[c]ccc2ccc(-c3ccccc3)cc12 + [H] (hydrogen atom); 471.0
- C-H: Cc1c[c]cc2ccc(-c3ccccc3)cc12 + [H] (hydrogen atom); 471.3
- C-H: Cc1cccc2[c]cc(-c3ccccc3)cc12 + [H] (hydrogen atom); 472.3
- C-H: Cc1cccc2ccc(-c3cc[c]cc3)cc12 + [H] (hydrogen atom); 472.5
- C-H: Cc1cc[c]c2ccc(-c3ccccc3)cc12 + [H] (hydrogen atom); 473.8
- C-C: Cc1cccc2cc[c]cc12 + [c]1ccccc1 (phenyl radical); 494.6